Conformers, calculated (isolated molecules, atoms numbered as in the SMILES, hydrogens last, ±0.4 kJ/mol)

**O=C(O)C[C@H]1CC[C@H]([N+](=O)[O-])C1**

| conformer | shape | relative energy (kJ/mol) |
| --- | --- | --- |
| 1 | O1-C2-O3-H13 0°; O1-C2-C4-C5 -2°; C2-C4-C5-C6 -58°; C7-C8-N9-O10 -89° | 0.00 |
| 2 | O1-C2-O3-H13 1°; O1-C2-C4-C5 6°; C2-C4-C5-C6 67°; C7-C8-N9-O10 -71° | 1.04 |
| 3 | O1-C2-O3-H13 0°; O1-C2-C4-C5 1°; C2-C4-C5-C6 178°; C7-C8-N9-O10 -60° | 2.29 |
| 4 | O1-C2-O3-H13 0°; O1-C2-C4-C5 -2°; C2-C4-C5-C6 -64°; C7-C8-N9-O10 117° | 2.59 |
| 5 | O1-C2-O3-H13 -1°; O1-C2-C4-C5 94°; C2-C4-C5-C6 -178°; C7-C8-N9-O10 -67° | 3.85 |

**O=C(O)C[C@H]1CC[C@H](c2ccc(Cl)cc2)C1**

| conformer | shape | relative energy (kJ/mol) |
| --- | --- | --- |
| 1 | O1-C2-O3-H17 -1°; O1-C2-C4-C5 -12°; C2-C4-C5-C6 176°; C7-C8-C9-C10 -67° | 0.00 |
| 2 | O1-C2-O3-H17 -1°; O1-C2-C4-C5 -12°; C2-C4-C5-C6 174°; C7-C8-C9-C10 -76° | 0.06 |
| 3 | O1-C2-O3-H17 1°; O1-C2-C4-C5 13°; C2-C4-C5-C6 70°; C7-C8-C9-C10 -66° | 0.61 |
| 4 | O1-C2-O3-H17 0°; O1-C2-C4-C5 -3°; C2-C4-C5-C6 -64°; C7-C8-C9-C10 -61° | 1.04 |
| 5 | O1-C2-O3-H17 0°; O1-C2-C4-C5 -112°; C2-C4-C5-C6 59°; C7-C8-C9-C10 -67° | 3.01 |